**Reaction energies (calculated, gas phase, 298.15 K, from a machine-learned potential, ±0.6 kcal/mol)**

reaction: reaction enthalpy (kcal/mol); ΔG (kcal/mol)
CS(=O)(=O)CC1CCO1 + C ⇌ CC1CCO1 + CS(C)(=O)=O: 3.4; 1.6
CS(=O)(=O)CC1CCO1 + ClCl ⇌ O=S(=O)(CCl)CC1CCO1 + Cl: -23.4; -22.8
CS(=O)(=O)CC1CCO1 + ClCl ⇌ CS(=O)(=O)C(Cl)C1CCO1 + Cl: -25.6; -24.8